Reaction enthalpies from bond strengths, computed (isolated molecules, 298.15 K, bond dissociation enthalpies in kJ/mol, machine-learned potential, ±2 kJ/mol)

N#CC1CN(S)CCO1 + ClCl → N#CC1OCCN(S)C1Cl + Cl
Broken: C-H in N#CC1CN(S)CCO1 395.0, Cl-Cl in ClCl 242.0
Formed: C-Cl in N#CC1OCCN(S)C1Cl 309.7, H-Cl in Cl 431.1
ΔH = 637.0 - 740.8 = -103.8 kJ/mol

Sc1ccc(C2CC2)s1 + N → Nc1ccc(S)s1 + C1CC1
Broken: C-C in Sc1ccc(C2CC2)s1 487.7, N-H in N 448.6
Formed: C-N in Nc1ccc(S)s1 437.9, C-H in C1CC1 454.7
ΔH = 936.3 - 892.6 = 43.7 kJ/mol

C=CN=CC=CC(N)=O + C → C=CN=CC=CC(C)=O + N
Broken: C-N in C=CN=CC=CC(N)=O 411.1, C-H in C 438.0
Formed: C-C in C=CN=CC=CC(C)=O 356.5, N-H in N 448.6
ΔH = 849.1 - 805.1 = 44.0 kJ/mol

O=C(S)CCl + O → O=C(S)C(O)Cl + [H][H]
Broken: C-H in O=C(S)CCl 378.7, O-H in O 496.4
Formed: C-O in O=C(S)C(O)Cl 370.6, H-H in [H][H] 435.4
ΔH = 875.1 - 806.0 = 69.1 kJ/mol